Bond strengths, computed (isolated molecules, 298.15 K, machine-learned potential, ±0.02 eV):

NCN1CCC(CO)C1:

bond: radicals formed | bond dissociation enthalpy (eV)
- C-N: [CH2]N + OCC1CC[N]C1 | 3.314
- C-N: [NH2] (amino radical) + [CH2]N1CCC(CO)C1 | 3.554
- C-C: NCN1C[CH]CC1 + [CH2]O | 3.763
- C-H: NCN1[CH]CC(CO)C1 + [H] (hydrogen atom) | 4.009
- C-H: NCN1[CH]C(CO)CC1 + [H] (hydrogen atom) | 4.013
- C-H: N[CH]N1CCC(CO)C1 + [H] (hydrogen atom) | 4.024
- C-H: NCN1CCC([CH]O)C1 + [H] (hydrogen atom) | 4.055
- C-O: [CH2]C1CCN(CN)C1 + [OH] (hydroxyl radical) | 4.204
- C-H: NCN1C[CH]C(CO)C1 + [H] (hydrogen atom) | 4.261
- C-H: NCN1CC[C](CO)C1 + [H] (hydrogen atom) | 4.310
- N-H: [NH]CN1CCC(CO)C1 + [H] (hydrogen atom) | 4.399
- O-H: NCN1CCC(C[O])C1 + [H] (hydrogen atom) | 4.617

NCN1CCC(Cc2ccccc2)C1:

- C-N: [CH2]N + c1ccc(CC2CC[N]C2)cc1 | 3.188
- C-C: NCN1C[CH]CC1 + [CH2]c1ccccc1 (benzyl radical) | 3.261
- C-N: [NH2] (amino radical) + [CH2]N1CCC(Cc2ccccc2)C1 | 3.467
- C-H: NCN1CCC([CH]c2ccccc2)C1 + [H] (hydrogen atom) | 3.822
- C-H: NCN1[CH]C(Cc2ccccc2)CC1 + [H] (hydrogen atom) | 3.926
- C-H: NCN1[CH]CC(Cc2ccccc2)C1 + [H] (hydrogen atom) | 3.932
- C-H: N[CH]N1CCC(Cc2ccccc2)C1 + [H] (hydrogen atom) | 3.978
- C-H: NCN1CC[C](Cc2ccccc2)C1 + [H] (hydrogen atom) | 4.156
- C-H: NCN1C[CH]C(Cc2ccccc2)C1 + [H] (hydrogen atom) | 4.231
- N-H: [NH]CN1CCC(Cc2ccccc2)C1 + [H] (hydrogen atom) | 4.374
- C-C: [CH2]C1CCN(CN)C1 + [c]1ccccc1 (phenyl radical) | 4.468
- C-H: NCN1CCC(Cc2[c]cccc2)C1 + [H] (hydrogen atom) | 4.854
- C-H: NCN1CCC(Cc2c[c]ccc2)C1 + [H] (hydrogen atom) | 4.863
- C-H: NCN1CCC(Cc2cc[c]cc2)C1 + [H] (hydrogen atom) | 4.875

NCN1CCC(O)C1:

- C-N: [CH2]N + OC1CC[N]C1 | 3.250
- C-N: [NH2] (amino radical) + [CH2]N1CCC(O)C1 | 3.548
- C-H: NCN1[CH]C(O)CC1 + [H] (hydrogen atom) | 3.928
- C-H: NCN1[CH]CC(O)C1 + [H] (hydrogen atom) | 3.932
- C-H: N[CH]N1CCC(O)C1 + [H] (hydrogen atom) | 3.995
- C-O: NCN1C[CH]CC1 + [OH] (hydroxyl radical) | 4.111
- C-H: NCN1CC[C](O)C1 + [H] (hydrogen atom) | 4.176
- C-H: NCN1C[CH]C(O)C1 + [H] (hydrogen atom) | 4.267
- N-H: [NH]CN1CCC(O)C1 + [H] (hydrogen atom) | 4.403
- O-H: NCN1CCC([O])C1 + [H] (hydrogen atom) | 4.619

NCN1CCC(S)C1:

- C-S: NCN1C[CH]CC1 + [SH] (sulfanyl radical) | 3.144
- C-N: [CH2]N + SC1CC[N]C1 | 3.212
- C-N: [NH2] (amino radical) + [CH2]N1CCC(S)C1 | 3.493
- S-H: NCN1CCC([S])C1 + [H] (hydrogen atom) | 3.806
- C-H: NCN1[CH]C(S)CC1 + [H] (hydrogen atom) | 3.925
- C-H: NCN1[CH]CC(S)C1 + [H] (hydrogen atom) | 3.929
- C-H: NCN1CC[C](S)C1 + [H] (hydrogen atom) | 3.999
- C-H: N[CH]N1CCC(S)C1 + [H] (hydrogen atom) | 4.003
- C-H: NCN1C[CH]C(S)C1 + [H] (hydrogen atom) | 4.169
- N-H: [NH]CN1CCC(S)C1 + [H] (hydrogen atom) | 4.392

NCN1CCC([N+](=O)[O-])C1:

- C-N: NCN1C[CH]CC1 + O=[N+][O-] | 2.615
- C-N: [CH2]N + O=[N+]([O-])C1CC[N]C1 | 3.216
- C-N: [NH2] (amino radical) + [CH2]N1CCC([N+](=O)[O-])C1 | 3.526
- C-H: NCN1[CH]C([N+](=O)[O-])CC1 + [H] (hydrogen atom) | 3.809
- C-H: NCN1[CH]CC([N+](=O)[O-])C1 + [H] (hydrogen atom) | 3.969
- C-H: N[CH]N1CCC([N+](=O)[O-])C1 + [H] (hydrogen atom) | 4.007
- C-H: NCN1CC[C]([N+](=O)[O-])C1 + [H] (hydrogen atom) | 4.040
- C-H: NCN1C[CH]C([N+](=O)[O-])C1 + [H] (hydrogen atom) | 4.309
- N-H: [NH]CN1CCC([N+](=O)[O-])C1 + [H] (hydrogen atom) | 4.371

NCN1CCCC1:

- C-N: [CH2]N + C1CC[N]C1 | 3.190
- C-N: [NH2] (amino radical) + [CH2]N1CCCC1 | 3.504
- C-H: NCN1[CH]CCC1 + [H] (hydrogen atom) | 3.922
- C-H: N[CH]N1CCCC1 + [H] (hydrogen atom) | 4.009
- C-H: NCN1C[CH]CC1 + [H] (hydrogen atom) | 4.227
- N-H: [NH]CN1CCCC1 + [H] (hydrogen atom) | 4.376

NN1CCC(C=O)C1:

- N-N: [NH2] (amino radical) + O=CC1CC[N]C1 | 2.623
- C-C: NN1C[CH]CC1 + [CH]=O (formyl radical) | 3.511
- N-H: [NH]N1CCC(C=O)C1 + [H] (hydrogen atom) | 3.532
- C-H: NN1CC[C](C=O)C1 + [H] (hydrogen atom) | 3.755
- C-H: NN1CCC([C]=O)C1 + [H] (hydrogen atom) | 3.872
- C-H: NN1[CH]C(C=O)CC1 + [H] (hydrogen atom) | 3.895
- C-H: NN1[CH]CC(C=O)C1 + [H] (hydrogen atom) | 3.999
- C-H: NN1C[CH]C(C=O)C1 + [H] (hydrogen atom) | 4.230

NN1CCC(Cc2ccccc2)C1:

- N-N: [NH2] (amino radical) + c1ccc(CC2CC[N]C2)cc1 | 2.631
- C-C: NN1C[CH]CC1 + [CH2]c1ccccc1 (benzyl radical) | 3.282
- N-H: [NH]N1CCC(Cc2ccccc2)C1 + [H] (hydrogen atom) | 3.485
- C-H: NN1CCC([CH]c2ccccc2)C1 + [H] (hydrogen atom) | 3.837
- C-H: NN1[CH]C(Cc2ccccc2)CC1 + [H] (hydrogen atom) | 3.965
- C-H: NN1[CH]CC(Cc2ccccc2)C1 + [H] (hydrogen atom) | 3.965
- C-H: NN1CC[C](Cc2ccccc2)C1 + [H] (hydrogen atom) | 4.174
- C-H: NN1C[CH]C(Cc2ccccc2)C1 + [H] (hydrogen atom) | 4.242
- C-C: [CH2]C1CCN(N)C1 + [c]1ccccc1 (phenyl radical) | 4.485
- C-H: NN1CCC(Cc2[c]cccc2)C1 + [H] (hydrogen atom) | 4.868
- C-H: NN1CCC(Cc2c[c]ccc2)C1 + [H] (hydrogen atom) | 4.874
- C-H: NN1CCC(Cc2cc[c]cc2)C1 + [H] (hydrogen atom) | 4.894